Bonds broken and formed (calculated, isolated molecules, 298.15 K, bond dissociation enthalpies in kJ/mol, ±2 kJ/mol)

N#CC1CCC([N+](=O)[O-])CC1 + methane (C) → nitromethane (C[N+](=O)[O-]) + cyanocyclohexane (N#CC1CCCCC1); broken N-C in N#CC1CCC([N+](=O)[O-])CC1 257.3, C-H in methane (C) 438.0; formed N-C in nitromethane (C[N+](=O)[O-]) 253.2, C-H in cyanocyclohexane (N#CC1CCCCC1) 415.1; ΔH 695.3 - 668.3 = 27.0 kJ/mol